Proton affinities, calculated (gas phase, 298.15 K, ±0.02 eV)

C=CC1C(=O)NC1C#N:

ion formed: atom; proton affinity (eV)
C=CC1C(=[OH+])NC1C#N: O; 8.508
C=CC1C(=O)NC1C#[NH+]: N; 7.968

C=CC1CC(=O)N1:

C=CC1CC(=[OH+])N1: O; 8.997

C=CCC1CC(=O)N1:

C=CCC1CC(=[OH+])N1: O; 9.073

C=CCC1NC(=O)C1N:

C=CCC1NC(=O)C1[NH3+]: N; 9.270
C=CCC1NC(=[OH+])C1N: O; 9.153

CC#CC1CC(=O)N1:

CC#CC1CC(=[OH+])N1: O; 9.008

CC#CC1NC(=O)C1C:

CC#CC1NC(=[OH+])C1C: O; 9.098